Tautomers (computed, isolated molecules, 298.15 K, from a machine-learned potential, ±1.5 kJ/mol)

| tautomer A | tautomer B | ΔH (A to B) (kJ/mol) | ΔG (A to B) (kJ/mol) | B at equilibrium (%) |
| --- | --- | --- | --- | --- |
| OCC1CC(=S)C(O)O1 | O=C1OC(CO)CC1S | -98.6 | -99.6 | >99 |
| OCC1C=C(S)C(O)O1 | O=C1OC(CO)CC1S | -90.1 | -91.4 | >99 |
| OCC1CC(S)=C(O)O1 | O=C1OC(CO)CC1S | -79.8 | -80.5 | >99 |
| OC1=C(O)OC(Cl)C1 | O=C1OC(Cl)CC1O | -107.1 | -105.0 | >99 |
| O=C1CC(Cl)OC1O | O=C1OC(Cl)CC1O | -52.3 | -52.0 | >99 |
| OC1=CC(Cl)OC1O | O=C1OC(Cl)CC1O | -80.7 | -79.3 | >99 |
| OCC1=C(O)OC(F)C1 | O=C1OC(F)CC1CO | -99.5 | -96.6 | >99 |
| OC1=C(F)CC(F)O1 | O=C1OC(F)CC1F | -112.7 | -111.4 | >99 |
| OCC1=C(O)OC(O)C1 | O=C1OC(O)CC1CO | -103.0 | -99.5 | >99 |
| OC1=C(F)CC(O)O1 | O=C1OC(O)CC1F | -116.2 | -114.6 | >99 |
| OC1=C(Br)CC(S)O1 | O=C1OC(S)CC1Br | -94.9 | -93.4 | >99 |
| OC1=C(Cl)CC(S)O1 | O=C1OC(S)CC1Cl | -92.5 | -90.9 | >99 |
| O=C1CC(S)OC1O | O=C1OC(S)CC1O | -54.5 | -55.0 | >99 |
| OC1=C(O)OC(S)C1 | O=C1OC(S)CC1O | -114.8 | -110.2 | >99 |
| OC1=CC(S)OC1O | O=C1OC(S)CC1O | -86.4 | -85.6 | >99 |
| O=C1OC(S)CC1=CO | O=CC1CC(S)OC1=O | 3.3 | -0.2 | 52 |
| O=CC1=C(O)OC(S)C1 | O=CC1CC(S)OC1=O | -33.8 | -37.4 | >99 |
| O=C1CCC(=CO)O1 | O=CC1CCC(=O)O1 | -21.6 | -22.7 | >99 |
| O=CC1CC=C(O)O1 | O=CC1CCC(=O)O1 | -98.4 | -97.0 | >99 |
| OC=C1CC=C(O)O1 | O=CC1CCC(=O)O1 | -124.0 | -122.3 | >99 |
| C#CC(=O)C=C(O)O | C#CC(=O)CC(=O)O | -13.3 | -19.3 | >99 |
| C#CC(O)=CC(=O)O | C#CC(=O)CC(=O)O | 17.4 | 11.7 | <1 |